Calculated vibrations (isolated molecules, harmonic)

**CCO[C@]1(C)SCS[C@]2(C(=O)Nc3nnsn3)SCC[C@H](NO)[C@@H]21, C12H19N5O3S4**

Harmonic vibrations (cm^-1): 20, 30, 39, 48, 61, 79, 106, 116, 121, 126, 146, 163, 178, 194, 198, 222, 250, 253, 262, 269, 276, 287, 302, 315, 318, 326, 331, 350, 372, 379, 391, 423, 436, 455, 538, 546, 554, 605, 632, 644, 664, 680, 683, 706, 714, 722, 752, 771, 795, 822, 831, 835, 850, 852, 868, 890, 895, 937, 941, 965, 976, 1005, 1012, 1029, 1058, 1082, 1095, 1102, 1119, 1130, 1140, 1148, 1168, 1173, 1189, 1196, 1204, 1229, 1236, 1250, 1301, 1312, 1319, 1322, 1330, 1353, 1367, 1383, 1399, 1403, 1411, 1428, 1440, 1473, 1483, 1492, 1497, 1502, 1505, 1512, 1531, 1544, 1573, 1770, 3021, 3040, 3041, 3043, 3051, 3053, 3065, 3072, 3091, 3108, 3112, 3117, 3124, 3128, 3146, 3169, 3503, 3535, 3822
Zero-point energy: 867 kJ/mol
Entropy at 298.15 K (vibrations below 60 cm^-1 counted as 60): 686.0 J/(mol K)
Rotational constants (GHz): 0.327, 0.126, 0.107

**CCO[C@]1(C)SCS[C@]2(C(=O)Nc3nnsn3)SCC[C@@H](NO)[C@@H]21, C12H19N5O3S4**

Harmonic vibrations (cm^-1): 16, 21, 38, 47, 65, 84, 99, 101, 109, 130, 145, 155, 175, 186, 204, 221, 236, 249, 254, 264, 278, 284, 297, 306, 314, 324, 332, 357, 364, 381, 400, 420, 442, 451, 516, 548, 554, 590, 608, 638, 647, 663, 677, 687, 712, 738, 746, 782, 806, 826, 833, 842, 847, 850, 869, 879, 895, 922, 949, 970, 977, 1004, 1036, 1045, 1060, 1092, 1099, 1123, 1125, 1142, 1151, 1154, 1169, 1174, 1188, 1203, 1211, 1224, 1230, 1244, 1284, 1309, 1318, 1331, 1350, 1376, 1381, 1390, 1397, 1401, 1405, 1430, 1446, 1469, 1470, 1486, 1492, 1497, 1502, 1507, 1509, 1533, 1586, 1780, 3017, 3024, 3046, 3048, 3055, 3057, 3062, 3076, 3087, 3109, 3114, 3127, 3128, 3133, 3142, 3143, 3442, 3534, 3836
Zero-point energy: 866 kJ/mol
Entropy at 298.15 K (vibrations below 60 cm^-1 counted as 60): 689.9 J/(mol K)
Rotational constants (GHz): 0.333, 0.121, 0.106

**C[C@H](OO)B(O)O, C2H7BO4**

Harmonic vibrations (cm^-1): 27, 116, 168, 199, 208, 249, 355, 358, 469, 500, 526, 626, 649, 779, 873, 915, 1011, 1022, 1059, 1094, 1130, 1264, 1350, 1371, 1397, 1412, 1464, 1491, 1516, 2998, 3042, 3116, 3142, 3785, 3854, 3903
Zero-point energy: 284 kJ/mol
Entropy at 298.15 K (vibrations below 60 cm^-1 counted as 60): 375.9 J/(mol K)
Rotational constants (GHz): 4.360, 1.737, 1.356

**CCCS(=O)(=O)NCO, C4H11NO3S**

Harmonic vibrations (cm^-1): 60, 83, 97, 141, 159, 245, 261, 288, 318, 338, 415, 473, 529, 542, 603, 628, 750, 768, 860, 885, 931, 1032, 1064, 1080, 1089, 1105, 1127, 1174, 1253, 1258, 1286, 1331, 1376, 1391, 1401, 1421, 1443, 1454, 1462, 1505, 1509, 1513, 1519, 3041, 3052, 3063, 3077, 3095, 3117, 3126, 3130, 3143, 3563, 3788
Zero-point energy: 439 kJ/mol
Entropy at 298.15 K (vibrations below 60 cm^-1 counted as 60): 421.0 J/(mol K)
Rotational constants (GHz): 2.047, 0.962, 0.779

**C=C[C@H](C#N)N/C=C/CF, C7H9FN2**

Harmonic vibrations (cm^-1): 40, 57, 68, 103, 140, 159, 229, 268, 295, 356, 401, 491, 514, 557, 631, 678, 707, 830, 885, 964, 971, 974, 999, 1015, 1017, 1102, 1128, 1179, 1233, 1259, 1289, 1318, 1328, 1346, 1369, 1410, 1457, 1499, 1520, 1696, 1729, 2285, 3047, 3061, 3114, 3155, 3160, 3168, 3184, 3251, 3564
Zero-point energy: 396 kJ/mol
Entropy at 298.15 K (vibrations below 60 cm^-1 counted as 60): 436.6 J/(mol K)
Rotational constants (GHz): 3.197, 0.506, 0.453

**C=C[C@H](C#N)N/C=C\CF, C7H9FN2**

Harmonic vibrations (cm^-1): 35, 57, 84, 101, 135, 162, 188, 286, 326, 366, 441, 498, 574, 620, 645, 674, 709, 784, 867, 953, 954, 965, 968, 1015, 1019, 1034, 1123, 1131, 1192, 1259, 1283, 1314, 1327, 1374, 1393, 1435, 1455, 1510, 1519, 1694, 1713, 2287, 3051, 3065, 3128, 3154, 3182, 3188, 3222, 3249, 3586
Zero-point energy: 397 kJ/mol
Entropy at 298.15 K (vibrations below 60 cm^-1 counted as 60): 432.4 J/(mol K)
Rotational constants (GHz): 2.375, 0.717, 0.638